Tautomeric equilibria, computed (isolated molecules, 298.15 K, machine-learned potential, ±4 kJ/mol)

tautomer A: tautomer B; ΔH (A to B) (kJ/mol); ΔG (A to B) (kJ/mol)
CN(CS)c1c[nH]c(C(=O)Nc2cc(C(F)F)ccc2C(F)F)c1: CN(CS)C1=CC(=C(O)Nc2cc(C(F)F)ccc2C(F)F)N=C1; 89.3; 91.7
CN(CS)c1c[nH]c(C(=O)Nc2cc(C(F)F)ccc2C(F)F)c1: CN(CS)C1=CC(C(O)=Nc2cc(C(F)F)ccc2C(F)F)N=C1; 110.4; 112.9
CN(CS)c1c[nH]c(C(=O)Nc2cc(C(F)F)ccc2C(F)F)c1: CN(CS)C1=CN=C(C(O)=Nc2cc(C(F)F)ccc2C(F)F)C1; 86.5; 87.5
CN(CS)c1c[nH]c(C(=O)Nc2cc(C(F)F)ccc2C(F)F)c1: CN(CS)C1=CN=C(C(=O)Nc2cc(C(F)F)ccc2C(F)F)C1; 47.5; 47.7